Electron affinities of radicals, computed (isolated molecules, 298.15 K, machine-learned potential, ±2 kJ/mol)

radical: anion | electron affinity (kJ/mol)
[CH2]C(=O)CCOCCF: [CH2-]C(=O)CCOCCF | 193.2
CC(=O)[CH]COCCF: CC(=O)[CH-]COCCF | 210.1